Calculated acidities (gas phase, 298.15 K, from a machine-learned potential, ±0.5 kcal/mol)

**OCCN1CCNC1**

| ion formed | atom | deprotonation enthalpy (kcal/mol) |
| --- | --- | --- |
| [O-]CCN1CCNC1 | O | 374.5 |
| OCCN1CC[N-]C1 | N | 381.5 |

**C#CC1CCN(C(F)(F)F)C1**

| ion formed | atom | deprotonation enthalpy (kcal/mol) |
| --- | --- | --- |
| [C-]#CC1CCN(C(F)(F)F)C1 | C | 371.8 |

**CS(=O)(=O)N1CCC(O)C1**

| ion formed | atom | deprotonation enthalpy (kcal/mol) |
| --- | --- | --- |
| CS(=O)(=O)N1CCC([O-])C1 | O | 354.5 |
| [CH2-]S(=O)(=O)N1CCC(O)C1 | C | 360.0 |

**CCC1CNCN1**

| ion formed | atom | deprotonation enthalpy (kcal/mol) |
| --- | --- | --- |
| CCC1CNC[N-]1 | N | 383.8 |
| CCC1C[N-]CN1 | N | 386.6 |

**CC(=O)Cc1cccc(CCl)c1**

| ion formed | atom | deprotonation enthalpy (kcal/mol) |
| --- | --- | --- |
| CC(=O)[CH-]c1cccc(CCl)c1 | C | 345.6 |
| [CH2-]C(=O)Cc1cccc(CCl)c1 | C | 359.6 |

**CC1CCC(CNc2cc(Br)cc(S(C)(=O)=O)c2)CC1**

| ion formed | atom | deprotonation enthalpy (kcal/mol) |
| --- | --- | --- |
| CC1CCC(C[N-]c2cc(Br)cc(S(C)(=O)=O)c2)CC1 | N | 344.0 |
| [CH2-]S(=O)(=O)c1cc(Br)cc(NCC2CCC(C)CC2)c1 | C | 361.5 |

**CC(=O)OCC(N)CC(C)(C)C**

| ion formed | atom | deprotonation enthalpy (kcal/mol) |
| --- | --- | --- |
| [CH2-]C(=O)OCC(N)CC(C)(C)C | C | 366.1 |
| CC(=O)OCC([NH-])CC(C)(C)C | N | 383.2 |

**OB(OC(F)(F)F)c1nonc1OC(F)(F)F**

| ion formed | atom | deprotonation enthalpy (kcal/mol) |
| --- | --- | --- |
| [O-]B(OC(F)(F)F)c1nonc1OC(F)(F)F | O | 322.1 |

**CC(=O)OCC(Br)CO**

| ion formed | atom | deprotonation enthalpy (kcal/mol) |
| --- | --- | --- |
| [CH2-]C(=O)OCC(Br)CO | C | 358.9 |
| CC(=O)OCC(Br)C[O-] | O | 362.8 |

**Nc1nc(=O)[nH]cc1-c1ccc(F)cc1**

| ion formed | atom | deprotonation enthalpy (kcal/mol) |
| --- | --- | --- |
| Nc1nc(=O)[n-]cc1-c1ccc(F)cc1 | N | 339.0 |
| [NH-]c1nc(=O)[nH]cc1-c1ccc(F)cc1 | N | 342.4 |